## Computed geometry (isolated molecules, Å, at the energy minimum)

### C[S@@](=O)[N@]1C[C@@H]1c1cccs1, C7H9NOS2

Rotational constants (GHz): 1.732, 0.570, 0.547

20
C7H9NOS2
C -1.4898 -1.8018 2.4113
S -1.0489 -1.0940 0.8273
O -1.8713 0.1245 0.7094
N 0.5450 -0.7145 1.3472
C 0.8036 0.7149 1.5681
C 1.3937 0.0407 0.3900
C 0.9400 0.3358 -0.9849
C 0.1516 1.3527 -1.4501
C -0.0694 1.2818 -2.8508
C 0.5546 0.2111 -3.4249
S 1.4069 -0.7147 -2.2685
H -0.8491 -2.6562 2.6111
H -2.5320 -2.1028 2.3390
H -1.3672 -1.0312 3.1696
H 1.4198 0.9398 2.4263
H -0.0412 1.3692 1.3903
H 2.4252 -0.2788 0.4663
H -0.2699 2.1109 -0.8098
H -0.6623 1.9919 -3.4055
H 0.5607 -0.0792 -4.4616

### C[S@@](=O)[N@]1C[C@H]1c1cccs1, C7H9NOS2

Rotational constants (GHz): 2.423, 0.436, 0.401

20
C7H9NOS2
C 2.1833 -1.4957 -2.5177
S 2.3300 -0.8604 -0.8519
O 3.1234 0.3781 -0.9615
N 0.6658 -0.4903 -0.7301
C 0.2650 0.8359 -1.2180
C 0.3483 0.5607 0.2424
C -0.8426 0.3402 1.0808
C -1.2069 1.0288 2.2047
C -2.4511 0.5917 2.7363
C -3.0000 -0.4191 2.0015
S -2.0097 -0.8553 0.6736
H 1.5080 -2.3475 -2.5158
H 3.1803 -1.7910 -2.8335
H 1.8075 -0.6947 -3.1517
H 1.0494 1.4582 -1.6313
H -0.7022 0.8552 -1.6987
H 1.1922 1.0262 0.7404
H -0.6068 1.8193 2.6297
H -2.9111 1.0040 3.6207
H -3.9228 -0.9443 2.1800

### C[S@@](=O)[N@@]1C[C@@H]1c1ccncc1, C8H10N2OS

Rotational constants (GHz): 2.108, 0.421, 0.419

22
C8H10N2OS
C 1.1310 -1.5219 2.4616
S -0.6481 -1.3984 2.5987
O -0.9100 -0.1751 3.3792
N -0.8691 -1.0977 0.9282
C -2.0758 -0.3374 0.6085
C -0.7392 0.3102 0.5183
C -0.0740 0.5710 -0.7790
C 0.0162 -0.4009 -1.7719
C 0.6291 -0.0743 -2.9737
N 1.1484 1.1267 -3.2466
C 1.0616 2.0482 -2.2854
C 0.4688 1.8226 -1.0486
H 1.5111 -1.7159 3.4612
H 1.5087 -0.5704 2.0913
H 1.3823 -2.3355 1.7861
H -2.7018 -0.0256 1.4352
H -2.5745 -0.6527 -0.2969
H -0.5291 1.0100 1.3198
H -0.3695 -1.3964 -1.6024
H 0.7118 -0.8145 -3.7591
H 1.4891 3.0158 -2.5145
H 0.4333 2.6121 -0.3101

### C[S@@](=O)[N@@]1C[C@H]1c1ccncc1, C8H10N2OS

Rotational constants (GHz): 1.531, 0.590, 0.567

22
C8H10N2OS
C -2.0426 0.3659 -1.6081
S -0.5476 -0.0881 -2.4860
O 0.4286 0.9871 -2.2371
N -0.2463 -1.4781 -1.5516
C 1.1623 -1.7802 -1.3010
C 0.2701 -1.4716 -0.1571
C 0.3957 -0.2730 0.7189
C -0.4665 -0.1724 1.8093
C -0.3564 0.9112 2.6715
N 0.5487 1.8800 2.5266
C 1.3787 1.7706 1.4848
C 1.3462 0.7312 0.5646
H -2.4627 1.2186 -2.1351
H -1.7774 0.6455 -0.5912
H -2.7320 -0.4743 -1.6255
H 1.8689 -1.0103 -1.5856
H 1.4616 -2.8005 -1.4921
H -0.1358 -2.3245 0.3731
H -1.2170 -0.9314 1.9884
H -1.0228 1.0025 3.5195
H 2.1109 2.5602 1.3782
H 2.0354 0.7314 -0.2645

### C[S@@](=O)[N@]1C[C@@H]1c1ccncc1, C8H10N2OS

Rotational constants (GHz): 1.765, 0.555, 0.528

22
C8H10N2OS
C 2.9000 1.9500 0.3164
S 1.6776 0.6641 0.5522
O 0.6969 1.2285 1.4969
N 1.1153 0.7808 -1.0631
C -0.1167 1.5628 -1.2485
C -0.1524 0.0896 -1.3832
C -0.8347 -0.7882 -0.3901
C -1.9238 -0.3730 0.3653
C -2.5094 -1.2702 1.2500
N -2.0878 -2.5241 1.4279
C -1.0413 -2.9152 0.6969
C -0.3918 -2.0975 -0.2184
H 3.3839 2.0983 1.2786
H 3.6165 1.6328 -0.4363
H 2.3802 2.8557 0.0102
H -0.5394 1.9786 -0.3414
H -0.1279 2.1910 -2.1268
H -0.1203 -0.3235 -2.3839
H -2.3106 0.6319 0.2800
H -3.3581 -0.9654 1.8484
H -0.7072 -3.9328 0.8509
H 0.4511 -2.4742 -0.7820

### CS[C@@H]1CN1C(=O)O, C4H7NO2S

Rotational constants (GHz): 2.646, 1.441, 1.132

15
C4H7NO2S
C 0.6130 0.5921 2.1479
S 1.0838 -0.6837 0.9632
C -0.4880 -0.9685 0.2088
C -0.4901 -1.6280 -1.1251
N -0.9110 -0.2476 -0.9981
C -0.0999 0.7279 -1.5649
O 0.4925 0.6281 -2.6062
O -0.1333 1.8553 -0.8290
H 1.5110 0.8424 2.7072
H 0.2443 1.4737 1.6329
H -0.1360 0.2092 2.8370
H -1.2984 -1.1659 0.8981
H 0.4706 -1.7941 -1.5951
H -1.2718 -2.3307 -1.3701
H 0.4134 2.4897 -1.3064